Bond lengths and angles (calculated, isolated molecules, atoms numbered as in the SMILES, hydrogens last)

**CC(=O)N[C@H]1CO[C@H](Br)[C@@H](CCC[C@@H]2CCC[C@H](C(=O)O)CC2)C1**

{"bond": "C1-C2", "length_angstrom": 1.508}
{"bond": "C2=O3", "length_angstrom": 1.219}
{"bond": "C2-N4", "length_angstrom": 1.361}
{"bond": "N4-C5", "length_angstrom": 1.452}
{"bond": "C5-C6", "length_angstrom": 1.519}
{"bond": "C6-O7", "length_angstrom": 1.430}
{"bond": "O7-C8", "length_angstrom": 1.374}
{"bond": "C8-Br9", "length_angstrom": 2.006}
{"bond": "C8-C10", "length_angstrom": 1.527}
{"bond": "C10-C11", "length_angstrom": 1.543}
{"bond": "C11-C12", "length_angstrom": 1.529}
{"bond": "C12-C13", "length_angstrom": 1.526}
{"bond": "C13-C14", "length_angstrom": 1.535}
{"bond": "C14-C15", "length_angstrom": 1.534}
{"bond": "C15-C16", "length_angstrom": 1.528}
{"bond": "C16-C17", "length_angstrom": 1.530}
{"bond": "C17-C18", "length_angstrom": 1.537}
{"bond": "C18-C19", "length_angstrom": 1.512}
{"bond": "C19=O20", "length_angstrom": 1.204}
{"bond": "C19-O21", "length_angstrom": 1.352}
{"bond": "C18-C22", "length_angstrom": 1.526}
{"bond": "C22-C23", "length_angstrom": 1.529}
{"bond": "C10-C24", "length_angstrom": 1.533}
{"bond": "C24-C5", "length_angstrom": 1.525}
{"bond": "C23-C14", "length_angstrom": 1.533}

{"angle": "C1-C2-O3", "value_degrees": 122.2}
{"angle": "C1-C2-N4", "value_degrees": 115.6}
{"angle": "O3-C2-N4", "value_degrees": 122.1}
{"angle": "C2-N4-C5", "value_degrees": 120.5}
{"angle": "N4-C5-C6", "value_degrees": 111.6}
{"angle": "N4-C5-C24", "value_degrees": 112.1}
{"angle": "C6-C5-C24", "value_degrees": 109.3}
{"angle": "C5-C6-O7", "value_degrees": 111.4}
{"angle": "C6-O7-C8", "value_degrees": 115.0}
{"angle": "O7-C8-Br9", "value_degrees": 111.3}
{"angle": "O7-C8-C10", "value_degrees": 114.3}
{"angle": "Br9-C8-C10", "value_degrees": 109.0}
{"angle": "C8-C10-C11", "value_degrees": 109.5}
{"angle": "C8-C10-C24", "value_degrees": 109.8}

**CC(=O)N[C@H]1CO[C@H](Br)[C@@H](CCC[C@@H]2CCC[C@@H](C(=O)O)CC2)C1**

{"bond": "C1-C2", "length_angstrom": 1.508}
{"bond": "C2=O3", "length_angstrom": 1.220}
{"bond": "C2-N4", "length_angstrom": 1.359}
{"bond": "N4-C5", "length_angstrom": 1.450}
{"bond": "C5-C6", "length_angstrom": 1.532}
{"bond": "C6-O7", "length_angstrom": 1.427}
{"bond": "O7-C8", "length_angstrom": 1.374}
{"bond": "C8-Br9", "length_angstrom": 2.006}
{"bond": "C8-C10", "length_angstrom": 1.536}
{"bond": "C10-C11", "length_angstrom": 1.529}
{"bond": "C11-C12", "length_angstrom": 1.526}
{"bond": "C12-C13", "length_angstrom": 1.524}
{"bond": "C13-C14", "length_angstrom": 1.531}
{"bond": "C14-C15", "length_angstrom": 1.530}
{"bond": "C15-C16", "length_angstrom": 1.525}
{"bond": "C16-C17", "length_angstrom": 1.528}
{"bond": "C17-C18", "length_angstrom": 1.540}
{"bond": "C18-C19", "length_angstrom": 1.512}
{"bond": "C19=O20", "length_angstrom": 1.204}
{"bond": "C19-O21", "length_angstrom": 1.352}
{"bond": "C18-C22", "length_angstrom": 1.535}
{"bond": "C22-C23", "length_angstrom": 1.528}
{"bond": "C10-C24", "length_angstrom": 1.529}
{"bond": "C24-C5", "length_angstrom": 1.525}
{"bond": "C23-C14", "length_angstrom": 1.535}

{"angle": "C1-C2-O3", "value_degrees": 122.3}
{"angle": "C1-C2-N4", "value_degrees": 116.1}
{"angle": "O3-C2-N4", "value_degrees": 121.6}
{"angle": "C2-N4-C5", "value_degrees": 120.9}
{"angle": "N4-C5-C6", "value_degrees": 112.6}
{"angle": "N4-C5-C24", "value_degrees": 109.5}
{"angle": "C6-C5-C24", "value_degrees": 109.2}
{"angle": "C5-C6-O7", "value_degrees": 110.1}
{"angle": "C6-O7-C8", "value_degrees": 112.1}
{"angle": "O7-C8-Br9", "value_degrees": 109.3}
{"angle": "O7-C8-C10", "value_degrees": 114.2}
{"angle": "Br9-C8-C10", "value_degrees": 110.0}
{"angle": "C8-C10-C11", "value_degrees": 111.9}
{"angle": "C8-C10-C24", "value_degrees": 107.2}

**C(=C/c1ccc[nH]1)/c1cc[nH]c1**

{"bond": "C1=C2", "length_angstrom": 1.347}
{"bond": "C2-C3", "length_angstrom": 1.447}
{"bond": "C3:C4", "length_angstrom": 1.385}
{"bond": "C4:C5", "length_angstrom": 1.415}
{"bond": "C5:C6", "length_angstrom": 1.376}
{"bond": "C6:N7", "length_angstrom": 1.365}
{"bond": "C1-C8", "length_angstrom": 1.466}
{"bond": "C8:C9", "length_angstrom": 1.431}
{"bond": "C9:C10", "length_angstrom": 1.373}
{"bond": "C10:N11", "length_angstrom": 1.368}
{"bond": "N11:C12", "length_angstrom": 1.367}
{"bond": "N7:C3", "length_angstrom": 1.372}
{"bond": "C12:C8", "length_angstrom": 1.379}

{"angle": "C2-C1-C8", "value_degrees": 127.9}
{"angle": "C1-C2-C3", "value_degrees": 130.1}
{"angle": "C2-C3-C4", "value_degrees": 127.6}
{"angle": "C2-C3-N7", "value_degrees": 125.5}
{"angle": "C4-C3-N7", "value_degrees": 106.8}
{"angle": "C3-C4-C5", "value_degrees": 108.0}
{"angle": "C4-C5-C6", "value_degrees": 107.0}
{"angle": "C5-C6-N7", "value_degrees": 108.1}
{"angle": "C6-N7-C3", "value_degrees": 110.1}
{"angle": "C1-C8-C9", "value_degrees": 128.2}
{"angle": "C1-C8-C12", "value_degrees": 125.4}
{"angle": "C9-C8-C12", "value_degrees": 106.3}
{"angle": "C8-C9-C10", "value_degrees": 107.8}
{"angle": "C9-C10-N11", "value_degrees": 107.8}